A distorted molecule: calculated positions (Å), displacements from the relaxed shape (Å), forces (eV/Å, ±0.009) and work on the way back, half of force times distance (eV); atoms in the order of the SMILES, hydrogens last

O=CC(=O)CC(=O)c1ccc([N+](=O)[O-])cc1

{"atoms": ["O", "C", "C", "O", "C", "C", "O", "C", "C", "C", "C", "N", "O", "O", "C", "C", "H", "H", "H", "H", "H", "H", "H"],
 "positions": [[-0.938, -2.571, 2.991], [-2.109, -2.31, 2.875], [-2.711, -1.898, 1.541], [-3.908, -1.937, 1.396], [-1.738, -1.493, 0.463], [-1.09, -0.178, 0.857], [-1.459, 0.405, 1.855], [-0.009, 0.379, -0.008], [0.405, -0.258, -1.177], [1.412, 0.293, -1.957], [2.162, 1.837, -1.414], [3.06, 2.068, -2.361], [3.373, 1.479, -3.384], [3.567, 3.106, -1.966], [1.6, 2.138, -0.381], [0.592, 1.578, 0.385], [-2.834, -2.391, 3.699], [-2.273, -1.384, -0.48], [-0.968, -2.258, 0.353], [-0.053, -1.185, -1.49], [1.752, -0.177, -2.867], [2.085, 3.06, -0.102], [0.255, 2.054, 1.294]],
 "displacements": [[0.0, 0.0, 0.0], [0.0, 0.0, 0.0], [0.0, 0.0, 0.0], [0.0, 0.0, 0.0], [0.0, 0.0, 0.0], [0.0, 0.0, 0.0], [0.0, 0.0, 0.0], [0.0, 0.0, 0.0], [0.0, 0.0, 0.0], [0.0, 0.0, 0.0], [0.173, 0.357, 0.125], [0.0, 0.0, 0.0], [0.0, 0.0, 0.0], [0.0, 0.0, 0.0], [0.0, 0.0, 0.0], [0.0, 0.0, 0.0], [0.0, 0.0, 0.0], [0.0, 0.0, 0.0], [0.0, 0.0, 0.0], [0.0, 0.0, 0.0], [0.0, 0.0, 0.0], [0.0, 0.0, 0.0], [0.0, 0.0, 0.0]],
 "forces": [[-0.002, 0.005, -0.002], [0.004, -0.01, 0.012], [0.018, 0.007, -0.008], [-0.015, 0.001, -0.001], [-0.009, 0.022, -0.007], [-0.036, 0.053, 0.121], [-0.011, -0.006, -0.004], [0.186, 1.403, 1.135], [1.579, 0.339, -1.74], [0.301, 2.28, 1.853], [-3.881, -14.602, -9.41], [2.993, 2.901, -1.093], [-0.744, -0.297, 0.698], [2.532, 2.54, -0.714], [-1.226, 6.2, 7.745], [-1.376, -1.744, 0.079], [-0.002, -0.002, -0.001], [0.013, -0.005, -0.002], [0.015, -0.008, -0.011], [-0.026, -0.063, -0.032], [0.077, 0.093, -0.006], [-0.475, 0.851, 1.454], [0.087, 0.042, -0.066]],
 "work": [[0.0], [0.0], [0.0], [0.0], [0.0], [0.0], [0.0], [0.0], [0.0], [0.0], [3.53], [0.0], [0.0], [0.0], [0.0], [0.0], [0.0], [0.0], [0.0], [0.0], [0.0], [0.0], [0.0]]}

Sum of the work: 3.530 eV. Energy above the relaxed shape: 4.309 eV